**Reaction energies, computed (gas phase, 298.15 K, ±2 to 5 kJ/mol)**

{"reaction": "NC(=O)N(N)C1CCC1 + water, O → ammonia, N + NN(C(=O)O)C1CCC1", "type": "hydrolysis of the C(=O)-N bond", "reaction_enthalpy_kj_per_mol": 9.7, "delta_g_kj_per_mol": 10.7, "log10_k": -1.9}
{"reaction": "NC(=O)N(N)C1CCC1 + hydrogen, [H][H] → CCCCN(N)C(N)=O", "type": "opening of the four-membered ring with hydrogen", "reaction_enthalpy_kj_per_mol": -141.7, "delta_g_kj_per_mol": -112.4, "log10_k": 19.7}
{"reaction": "NC(=O)N(N)C1CCC1 + chlorine, ClCl → NC(=O)N(N)C1CC(Cl)C1 + hydrogen chloride, Cl", "type": "chlorination of a saturated carbon", "reaction_enthalpy_kj_per_mol": -131.6, "delta_g_kj_per_mol": -129.7, "log10_k": 22.7}
{"reaction": "NC(=O)N(N)C1CCC1 + chlorine, ClCl → NC(=O)N(N)C1(Cl)CCC1 + hydrogen chloride, Cl", "type": "chlorination of a saturated carbon", "reaction_enthalpy_kj_per_mol": -148.7, "delta_g_kj_per_mol": -144.5, "log10_k": 25.3}
{"reaction": "NC(=O)N(O)C1(OC(F)(F)F)CCCC(F)S1 + water, O → NC(=O)O + ONC1(OC(F)(F)F)CCCC(F)S1", "type": "hydrolysis of the C(=O)-N bond", "reaction_enthalpy_kj_per_mol": -22.6, "delta_g_kj_per_mol": -32.6, "log10_k": 5.7}
{"reaction": "NC(=O)N(O)C1(OC(F)(F)F)CCCC(F)S1 + chlorine, ClCl → NC(=O)N(O)C1(OC(F)(F)F)CCC(Cl)C(F)S1 + hydrogen chloride, Cl", "type": "chlorination of a saturated carbon", "reaction_enthalpy_kj_per_mol": -123.4, "delta_g_kj_per_mol": -122.0, "log10_k": 21.4}
{"reaction": "NC(=O)N(O)c1ccnc(C(=C(Cl)c2nnc(O)s2)C(F)F)c1 + methane, C → CC(=C(Cl)c1nnc(O)s1)c1cc(N(O)C(N)=O)ccn1 + FCF", "type": "exchange of groups with methane", "reaction_enthalpy_kj_per_mol": -2.0, "delta_g_kj_per_mol": -12.3, "log10_k": 2.2}
{"reaction": "NC(=O)N(O)c1ccnc(C(=C(Cl)c2nnc(O)s2)C(F)F)c1 + chlorine, ClCl → NC(=O)N(O)c1ccnc(C(=C(Cl)c2nnc(O)s2)C(F)F)c1Cl + hydrogen chloride, Cl", "type": "chlorination of the aromatic ring", "reaction_enthalpy_kj_per_mol": -104.4, "delta_g_kj_per_mol": -102.2, "log10_k": 17.9}
{"reaction": "NC(=O)N(O)c1ccnc(C(=C(Cl)c2nnc(O)s2)C(F)F)c1 + chlorine, ClCl → NC(=O)N(O)c1cc(Cl)nc(C(=C(Cl)c2nnc(O)s2)C(F)F)c1 + hydrogen chloride, Cl", "type": "chlorination of the aromatic ring", "reaction_enthalpy_kj_per_mol": -120.2, "delta_g_kj_per_mol": -121.1, "log10_k": 21.2}
{"reaction": "NC(=O)N(O)c1ccnc(C(=C(Cl)c2nnc(O)s2)C(F)F)c1 + water, O → NC(=O)N(O)c1ccnc(C(C(F)F)C(O)(Cl)c2nnc(O)s2)c1", "type": "addition of water to the C=C bond", "reaction_enthalpy_kj_per_mol": -79.3, "delta_g_kj_per_mol": -31.6, "log10_k": 5.5}
{"reaction": "NC(=O)N1CC1(N)C(OCc1ccccc1)c1ncon1 + chlorine, ClCl → NC(=O)N1CC1(N)C(OCc1cccc(Cl)c1)c1ncon1 + hydrogen chloride, Cl", "type": "chlorination of the aromatic ring", "reaction_enthalpy_kj_per_mol": -121.4, "delta_g_kj_per_mol": -119.2, "log10_k": 20.9}
{"reaction": "NC(=O)N1CC1(N)C(OCc1ccccc1)c1ncon1 + chlorine, ClCl → NC(=O)N1CC1(N)C(OCc1ccccc1Cl)c1ncon1 + hydrogen chloride, Cl", "type": "chlorination of the aromatic ring", "reaction_enthalpy_kj_per_mol": -115.3, "delta_g_kj_per_mol": -110.6, "log10_k": 19.4}
{"reaction": "NC(=O)N1CC1(N)C(OCc1ccccc1)c1ncon1 + nitric acid, O[N+](=O)[O-] → NC(=O)N1CC1(N)C(OCc1ccc([N+](=O)[O-])cc1)c1ncon1 + water, O", "type": "nitration of the aromatic ring with nitric acid", "reaction_enthalpy_kj_per_mol": -124.3, "delta_g_kj_per_mol": -118.1, "log10_k": 20.7}
{"reaction": "NC(=O)N1CC1(N)C(OCc1ccccc1)c1ncon1 + methane, C → COC(c1ncon1)C1(N)CN1C(N)=O + toluene, Cc1ccccc1", "type": "exchange of groups with methane", "reaction_enthalpy_kj_per_mol": 23.4, "delta_g_kj_per_mol": 6.3, "log10_k": -1.1}
{"reaction": "NC(=O)N1CCNC1 + water, O → ammonia, N + O=C(O)N1CCNC1", "type": "hydrolysis of the C(=O)-N bond", "reaction_enthalpy_kj_per_mol": -4.2, "delta_g_kj_per_mol": -4.5, "log10_k": 0.8}
{"reaction": "NC(=O)N1CCNC1 + chlorine, ClCl → NC(=O)N1CNCC1Cl + hydrogen chloride, Cl", "type": "chlorination of a saturated carbon", "reaction_enthalpy_kj_per_mol": -147.8, "delta_g_kj_per_mol": -144.5, "log10_k": 25.3}
{"reaction": "NC(=O)N1CCNC1 + chlorine, ClCl → NC(=O)N1CNC(Cl)C1 + hydrogen chloride, Cl", "type": "chlorination of a saturated carbon", "reaction_enthalpy_kj_per_mol": -140.0, "delta_g_kj_per_mol": -137.1, "log10_k": 24.0}